Enthalpies of homolysis, calculated (gas phase, 298.15 K, ±1.8 kJ/mol):

CC(=C=O)C=O:

bond,radicals formed,enthalpy of homolysis (kJ/mol)
C-H,CC([C]=O)=C=O + hydrogen atom ([H]),377
C-C,C[C]=C=O + formyl radical ([CH]=O),379
C-H,[CH2]C(=C=O)C=O + hydrogen atom ([H]),392
C-C,methyl radical ([CH3]) + O=C=[C]C=O,411

CC(=C=O)CC#N:

bond,radicals formed,enthalpy of homolysis (kJ/mol)
C-C,C[C]=C=O + [CH2]C#N,338
C-H,CC(=C=O)[CH]C#N + hydrogen atom ([H]),338
C-H,[CH2]C(=C=O)CC#N + hydrogen atom ([H]),383
C-C,methyl radical ([CH3]) + N#CC[C]=C=O,389
C-C,[CH2]C(C)=C=O + [C]#N,449